## Computed conformers (gas phase, atoms numbered as in the SMILES, hydrogens last, machine-learned potential, ±0.1 kcal/mol)

### O=C(O)C/C=C/CCCO

conformer: shape | ΔE (kcal/mol)
1: O1-C2-O3-H11 0°; O1-C2-C4-C5 -4°; C2-C4-C5-C6 107°; C5-C6-C7-C8 110°; C6-C7-C8-C9 -47°; hydrogen bond O10-H···O1 2.17 Å | 0.00
2: O1-C2-O3-H11 0°; O1-C2-C4-C5 -11°; C2-C4-C5-C6 -125°; C5-C6-C7-C8 121°; C6-C7-C8-C9 -66° | 1.72
3: O1-C2-O3-H11 -1°; O1-C2-C4-C5 -19°; C2-C4-C5-C6 92°; C5-C6-C7-C8 79°; C6-C7-C8-C9 65°; hydrogen bond O10-H···O1 2.13 Å | 1.76
4: O1-C2-O3-H11 0°; O1-C2-C4-C5 -7°; C2-C4-C5-C6 112°; C5-C6-C7-C8 102°; C6-C7-C8-C9 -69° | 2.13
5: O1-C2-O3-H11 0°; O1-C2-C4-C5 7°; C2-C4-C5-C6 123°; C5-C6-C7-C8 114°; C6-C7-C8-C9 -180° | 2.27

### O=C(O)C/C=C\CCCO

1: O1-C2-O3-H11 1°; O1-C2-C4-C5 21°; C2-C4-C5-C6 -92°; C5-C6-C7-C8 128°; C6-C7-C8-C9 -69°; hydrogen bond O10-H···O1 2.00 Å | 0.00
2: O1-C2-O3-H11 12°; O1-C2-C4-C5 -59°; C2-C4-C5-C6 -37°; C5-C6-C7-C8 106°; C6-C7-C8-C9 -157°; hydrogen bond O3-H···O10 2.24 Å; hydrogen bond O10-H···O1 2.07 Å | 1.13
3: O1-C2-O3-H11 1°; O1-C2-C4-C5 -102°; C2-C4-C5-C6 91°; C5-C6-C7-C8 107°; C6-C7-C8-C9 -66° | 1.78
4: O1-C2-O3-H11 0°; O1-C2-C4-C5 -7°; C2-C4-C5-C6 112°; C5-C6-C7-C8 -109°; C6-C7-C8-C9 67° | 2.64
5: O1-C2-O3-H11 0°; O1-C2-C4-C5 -5°; C2-C4-C5-C6 -133°; C5-C6-C7-C8 100°; C6-C7-C8-C9 -179° | 2.68

### O=C(O)C/C=C/CCc1ccccc1

1: O1-C2-O3-H15 3°; O1-C2-C4-C5 -105°; C2-C4-C5-C6 105°; C5-C6-C7-C8 104°; C6-C7-C8-C9 -64° | 0.00
2: O1-C2-O3-H15 -4°; O1-C2-C4-C5 109°; C2-C4-C5-C6 -104°; C5-C6-C7-C8 -104°; C6-C7-C8-C9 62° | 0.02
3: O1-C2-O3-H15 0°; O1-C2-C4-C5 -12°; C2-C4-C5-C6 -126°; C5-C6-C7-C8 114°; C6-C7-C8-C9 -64° | 0.94
4: O1-C2-O3-H15 0°; O1-C2-C4-C5 9°; C2-C4-C5-C6 124°; C5-C6-C7-C8 115°; C6-C7-C8-C9 -180° | 1.01
5: O1-C2-O3-H15 -1°; O1-C2-C4-C5 -12°; C2-C4-C5-C6 -125°; C5-C6-C7-C8 118°; C6-C7-C8-C9 179° | 1.14

### O=C(O)C/C=C\CCc1ccccc1

1: O1-C2-O3-H15 1°; O1-C2-C4-C5 -5°; C2-C4-C5-C6 -138°; C5-C6-C7-C8 98°; C6-C7-C8-C9 -71° | 0.00
2: O1-C2-O3-H15 -9°; O1-C2-C4-C5 125°; C2-C4-C5-C6 -67°; C5-C6-C7-C8 123°; C6-C7-C8-C9 -65° | 0.57
3: O1-C2-O3-H15 -2°; O1-C2-C4-C5 103°; C2-C4-C5-C6 -90°; C5-C6-C7-C8 -101°; C6-C7-C8-C9 70° | 1.08
4: O1-C2-O3-H15 1°; O1-C2-C4-C5 -96°; C2-C4-C5-C6 82°; C5-C6-C7-C8 -109°; C6-C7-C8-C9 177° | 1.12

### O=C(O)C/C=C\Cc1ccc([N+](=O)[O-])cc1

1: O1-C2-O3-H17 -1°; O1-C2-C4-C5 95°; C2-C4-C5-C6 -100°; C5-C6-C7-C8 118°; C6-C7-C8-C9 100° | 0.00
2: O1-C2-O3-H17 1°; O1-C2-C4-C5 -98°; C2-C4-C5-C6 96°; C5-C6-C7-C8 -118°; C6-C7-C8-C9 86° | 0.01
3: O1-C2-O3-H17 -1°; O1-C2-C4-C5 -25°; C2-C4-C5-C6 102°; C5-C6-C7-C8 -117°; C6-C7-C8-C9 55° | 0.27
4: O1-C2-O3-H17 0°; O1-C2-C4-C5 -15°; C2-C4-C5-C6 -108°; C5-C6-C7-C8 57°; C6-C7-C8-C9 -149° | 1.15
5: O1-C2-O3-H17 0°; O1-C2-C4-C5 8°; C2-C4-C5-C6 126°; C5-C6-C7-C8 118°; C6-C7-C8-C9 111° | 1.43

### O=C(O)C/C=C/Cc1ccco1

1: O1-C2-O3-H13 0°; O1-C2-C4-C5 1°; C2-C4-C5-C6 118°; C5-C6-C7-C8 109°; C6-C7-C8-C9 -26° | 0.00
2: O1-C2-O3-H13 0°; O1-C2-C4-C5 8°; C2-C4-C5-C6 126°; C5-C6-C7-C8 -119°; C6-C7-C8-C9 16° | 0.01
3: O1-C2-O3-H13 1°; O1-C2-C4-C5 11°; C2-C4-C5-C6 127°; C5-C6-C7-C8 -120°; C6-C7-C8-C9 -114° | 0.08
4: O1-C2-O3-H13 0°; O1-C2-C4-C5 -9°; C2-C4-C5-C6 -124°; C5-C6-C7-C8 7°; C6-C7-C8-C9 -101° | 0.26
5: O1-C2-O3-H13 0°; O1-C2-C4-C5 15°; C2-C4-C5-C6 129°; C5-C6-C7-C8 123°; C6-C7-C8-C9 -111° | 0.27